Computed enthalpies of isomers (isolated molecules, 298.15 K):

C19H21N3OS (±0.3 kcal/mol):

isomer	relative enthalpy (kcal/mol)
C(=C/[C@H]1ON[C@H]2CCS[C@H]12)/c1cnc2nc3c(cc2c1)CCCC3	12.1
C(=C/[C@H]1ON[C@@H]2CCS[C@H]21)/c1cnc2nc3c(cc2c1)CCCC3	12.0
C(=C/[C@H]1ON[C@H]2CCS[C@@H]12)/c1cnc2nc3c(cc2c1)CCCC3	1.4
C(=C/[C@H]1ON[C@@H]2CCS[C@@H]21)/c1cnc2nc3c(cc2c1)CCCC3	0.0

C15H16ClN3O2 (±0.3 kcal/mol):

isomer	relative enthalpy (kcal/mol)
Clc1coc(OC[C@H]2c3ncnnc3[C@@H]3CCCC[C@@H]23)c1	1.7
Clc1coc(OC[C@H]2c3ncnnc3[C@H]3CCCC[C@H]23)c1	0.8
Clc1coc(OC[C@H]2c3ncnnc3[C@@H]3CCCC[C@H]23)c1	0.3
Clc1coc(OC[C@H]2c3ncnnc3[C@H]3CCCC[C@@H]23)c1	0.0

C9H13ClO (±0.2 kcal/mol):

isomer	relative enthalpy (kcal/mol)
C=C(C)[C@H]1CC[C@@H](CCl)C1=O	0.3
C=C(C)[C@H]1CC[C@H](CCl)C1=O	0.0

C6H13NOS (±0.19 kcal/mol):

isomer	relative enthalpy (kcal/mol)
CC/C(C[S@](C)=O)=N/C	1.3
CC/C(C[S@](C)=O)=N\C	0.0

C12H14O3 (±0.2 kcal/mol):

isomer	relative enthalpy (kcal/mol)
C=C[C@H](CC(C)=O)O/C=C/c1ccco1	0.9
C=C[C@H](CC(C)=O)O/C=C\c1ccco1	0.0

C7H12ClFO2 (±0.2 kcal/mol):

isomer	relative enthalpy (kcal/mol)
O[C@H](F)C[C@@H]1[C@@H](Cl)CC[C@H]1O	1.1
O[C@H](F)C[C@H]1[C@H](O)CC[C@H]1Cl	1.1
O[C@H](F)C[C@@H]1[C@H](O)CC[C@H]1Cl	1.0
O[C@H](F)C[C@H]1[C@@H](Cl)CC[C@H]1O	0.0

C19H33FN2O2 (±0.3 kcal/mol):

isomer	relative enthalpy (kcal/mol)
N[C@H]1CC[C@H]2[C@@H](CO)CC[C@]2(C[C@@]2(F)CC[C@H]3OCCCN[C@H]32)C1	7.3
N[C@H]1CC[C@@H]2[C@H](CO)CC[C@]2(C[C@]2(F)CC[C@@H]3OCCCN[C@@H]32)C1	3.1
N[C@H]1CC[C@H]2[C@H](CO)CC[C@@]2(C[C@]2(F)CC[C@H]3OCCCN[C@@H]32)C1	2.0
N[C@H]1CC[C@@H]2[C@H](CO)CC[C@]2(C[C@]2(F)CC[C@@H]3OCCCN[C@H]32)C1	0.0

C11H9ClO2 (±0.6 kcal/mol):

isomer	relative enthalpy (kcal/mol)
C=C/C=C(\Oc1ccccc1)C(=O)Cl	15.1
O=C(C(=O)C1CC1)c1ccc(Cl)cc1	10.6
COc1ccc(-c2ccc(Cl)o2)cc1	10.4
C=CCC(=O)C(=O)c1ccc(Cl)cc1	7.8
C=C/C=C(\Cl)C(=O)Oc1ccccc1	7.8
COc1ccc(-c2ccc(Cl)cc2)o1	7.3
Oc1cc(Cc2ccccc2)c(Cl)o1	4.5
C=C(C)C(=O)C(=O)c1ccc(Cl)cc1	3.5
C=CC(=O)CC(=O)c1ccc(Cl)cc1	1.1
OCc1ccc(-c2ccc(Cl)cc2)o1	0.0